# Calculated tautomers (gas phase, 298.15 K, from a machine-learned potential, ±0.4 kcal/mol)

{"tautomer_a": "OC1=CC(Cl)CC=C1", "tautomer_b": "O=C1C=CCC(Cl)C1", "delta_h_a_to_b_kcal_per_mol": -10.5, "delta_g_a_to_b_kcal_per_mol": -10.5}
{"tautomer_a": "O=C1CC=CC(Cl)C1", "tautomer_b": "O=C1C=CCC(Cl)C1", "delta_h_a_to_b_kcal_per_mol": -4.1, "delta_g_a_to_b_kcal_per_mol": -3.7}
{"tautomer_a": "OC1=CC=CC(Cl)C1", "tautomer_b": "O=C1C=CCC(Cl)C1", "delta_h_a_to_b_kcal_per_mol": -9.9, "delta_g_a_to_b_kcal_per_mol": -9.9}
{"tautomer_a": "OC1=CC(Cl)C=CC1", "tautomer_b": "O=C1C=CCC(Cl)C1", "delta_h_a_to_b_kcal_per_mol": -10.4, "delta_g_a_to_b_kcal_per_mol": -10.2}
{"tautomer_a": "COC(N)=CC(N)=O", "tautomer_b": "COC(=N)CC(N)=O", "delta_h_a_to_b_kcal_per_mol": 0.0, "delta_g_a_to_b_kcal_per_mol": -0.6}
{"tautomer_a": "COC(N)=CC(=N)O", "tautomer_b": "COC(=N)CC(N)=O", "delta_h_a_to_b_kcal_per_mol": -14.5, "delta_g_a_to_b_kcal_per_mol": -15.3}
{"tautomer_a": "COC(=N)CC(=N)O", "tautomer_b": "COC(=N)CC(N)=O", "delta_h_a_to_b_kcal_per_mol": -12.6, "delta_g_a_to_b_kcal_per_mol": -12.8}
{"tautomer_a": "COC(=N)C=C(N)O", "tautomer_b": "COC(=N)CC(N)=O", "delta_h_a_to_b_kcal_per_mol": -14.2, "delta_g_a_to_b_kcal_per_mol": -14.8}
{"tautomer_a": "O=NCB(O)O", "tautomer_b": "ON=CB(O)O", "delta_h_a_to_b_kcal_per_mol": -15.9, "delta_g_a_to_b_kcal_per_mol": -15.7}
{"tautomer_a": "N=C(O)CC1CC1", "tautomer_b": "NC(=O)CC1CC1", "delta_h_a_to_b_kcal_per_mol": -9.8, "delta_g_a_to_b_kcal_per_mol": -11.0}
{"tautomer_a": "NC(O)=CC1CC1", "tautomer_b": "NC(=O)CC1CC1", "delta_h_a_to_b_kcal_per_mol": -21.0, "delta_g_a_to_b_kcal_per_mol": -22.2}
{"tautomer_a": "NC(=O)C=C(O)C=CO", "tautomer_b": "NC(=O)CC(=O)CC=O", "delta_h_a_to_b_kcal_per_mol": -1.4, "delta_g_a_to_b_kcal_per_mol": -1.8}
{"tautomer_a": "N=C(O)C=C(O)CC=O", "tautomer_b": "NC(=O)CC(=O)CC=O", "delta_h_a_to_b_kcal_per_mol": -11.9, "delta_g_a_to_b_kcal_per_mol": -12.8}
{"tautomer_a": "N=C(O)CC(=O)C=CO", "tautomer_b": "NC(=O)CC(=O)CC=O", "delta_h_a_to_b_kcal_per_mol": -8.4, "delta_g_a_to_b_kcal_per_mol": -9.6}
{"tautomer_a": "NC(=O)C=C(O)CC=O", "tautomer_b": "NC(=O)CC(=O)CC=O", "delta_h_a_to_b_kcal_per_mol": 2.2, "delta_g_a_to_b_kcal_per_mol": 1.9}
{"tautomer_a": "C=C(O)CC(F)Cl", "tautomer_b": "CC(=O)CC(F)Cl", "delta_h_a_to_b_kcal_per_mol": -10.8, "delta_g_a_to_b_kcal_per_mol": -11.5}
{"tautomer_a": "CC(O)=CC(F)Cl", "tautomer_b": "CC(=O)CC(F)Cl", "delta_h_a_to_b_kcal_per_mol": -9.5, "delta_g_a_to_b_kcal_per_mol": -10.1}
{"tautomer_a": "C=C1N=C(CO)C=CN1", "tautomer_b": "Cc1nccc(CO)n1", "delta_h_a_to_b_kcal_per_mol": -22.1, "delta_g_a_to_b_kcal_per_mol": -22.7}
{"tautomer_a": "C=C1N=CC=C(CO)N1", "tautomer_b": "Cc1nccc(CO)n1", "delta_h_a_to_b_kcal_per_mol": -25.5, "delta_g_a_to_b_kcal_per_mol": -25.8}
{"tautomer_a": "CC=C1C=CC(=S)C=N1", "tautomer_b": "C=Cc1ccc(S)cn1", "delta_h_a_to_b_kcal_per_mol": -12.1, "delta_g_a_to_b_kcal_per_mol": -12.5}
{"tautomer_a": "C=CC1=NCC(=S)C=C1", "tautomer_b": "C=Cc1ccc(S)cn1", "delta_h_a_to_b_kcal_per_mol": -24.5, "delta_g_a_to_b_kcal_per_mol": -24.6}
{"tautomer_a": "FC1CNN=N1", "tautomer_b": "FC1CN=NN1", "delta_h_a_to_b_kcal_per_mol": -6.1, "delta_g_a_to_b_kcal_per_mol": -6.0}
{"tautomer_a": "C=CCC(=CO)C(=N)O", "tautomer_b": "C=CCC(C=O)C(N)=O", "delta_h_a_to_b_kcal_per_mol": -14.7, "delta_g_a_to_b_kcal_per_mol": -15.3}
{"tautomer_a": "C=CCC(=CO)C(N)=O", "tautomer_b": "C=CCC(C=O)C(N)=O", "delta_h_a_to_b_kcal_per_mol": 3.3, "delta_g_a_to_b_kcal_per_mol": 2.2}
{"tautomer_a": "C=CCC(C=O)=C(N)O", "tautomer_b": "C=CCC(C=O)C(N)=O", "delta_h_a_to_b_kcal_per_mol": -1.3, "delta_g_a_to_b_kcal_per_mol": -2.5}
{"tautomer_a": "C=CCC(C=O)C(=N)O", "tautomer_b": "C=CCC(C=O)C(N)=O", "delta_h_a_to_b_kcal_per_mol": -13.6, "delta_g_a_to_b_kcal_per_mol": -13.4}
{"tautomer_a": "N=C(O)N1C=CC=CC1", "tautomer_b": "NC(=O)N1C=CC=CC1", "delta_h_a_to_b_kcal_per_mol": -15.3, "delta_g_a_to_b_kcal_per_mol": -15.2}
{"tautomer_a": "COc1cc[nH]c(=S)n1", "tautomer_b": "COc1ccnc(S)n1", "delta_h_a_to_b_kcal_per_mol": -3.6, "delta_g_a_to_b_kcal_per_mol": -3.7}
{"tautomer_a": "COc1ccnc(=S)[nH]1", "tautomer_b": "COc1ccnc(S)n1", "delta_h_a_to_b_kcal_per_mol": -12.0, "delta_g_a_to_b_kcal_per_mol": -12.1}